## Computed conformers of CNc1nnn([C@](O)(C(N)=O)c2sc(Cl)nc2C)n1 (isolated molecules, atoms numbered as in the SMILES, hydrogens last, machine-learned potential, ±0.1 kcal/mol)

conformer	shape	energy above the lowest (kcal/mol)
1	C1-N2-C3-N4 -162°; N5-N6-C7-O8 17°; N6-C7-O8-H24 -109°; N6-C7-C9-N10 -59°; C7-C9-N10-H25 174°; hydrogen bond O8-H···O11 1.93 Å; hydrogen bond N10-H···N19 2.25 Å	0.00
2	C1-N2-C3-N4 -19°; N5-N6-C7-O8 15°; N6-C7-O8-H24 -111°; N6-C7-C9-N10 -58°; C7-C9-N10-H25 13°; hydrogen bond O8-H···O11 1.92 Å; hydrogen bond N10-H···N19 2.22 Å	0.41
3	C1-N2-C3-N4 -20°; N5-N6-C7-O8 -146°; N6-C7-O8-H24 -37°; N6-C7-C9-N10 155°; C7-C9-N10-H25 -179°; hydrogen bond O8-H···N19 2.17 Å	1.26
4	C1-N2-C3-N4 -164°; N5-N6-C7-O8 35°; N6-C7-O8-H24 -36°; N6-C7-C9-N10 162°; C7-C9-N10-H25 -174°; hydrogen bond O8-H···N5 2.13 Å	1.41